## Bond strengths, computed (gas phase, 298.15 K, ±0.4 kcal/mol)

### O=C(O)CC(=S)CBr

bond	radicals formed	bond dissociation enthalpy (kcal/mol)
C-O	O=[C]CC(=S)CBr + [OH]	108.5
C-C	O=[C]O + [CH2]C(=S)CBr	73.3
C-C	[CH2]C(=O)O + S=[C]CBr	81.4
C-C	O=C(O)C[C]=S + [CH2]Br	85.3
C-Br	[CH2]C(=S)CC(=O)O + [Br]	52.1
O-H	[O]C(=O)CC(=S)CBr + [H]	111.3
C-H	O=C(O)[CH]C(=S)CBr + [H]	83.2
C-H	O=C(O)CC(=S)[CH]Br + [H]	80.7

### O=[N+]([O-])CC(=S)S

bond	radicals formed	bond dissociation enthalpy (kcal/mol)
C-C	[CH2][N+](=O)[O-] + S=[C]S	75.5
C-S	O=[N+]([O-])C[C]=S + [SH]	73.6
C-H	O=[N+]([O-])[CH]C(=S)S + [H]	85.2
S-H	O=[N+]([O-])CC([S])=S + [H]	79.1
C-N	O=[N+][O-] + [CH2]C(=S)S	41.6

### OB(O)CC=S

bond	radicals formed	bond dissociation enthalpy (kcal/mol)
B-O	[OH] + O[B]CC=S	148.6
C-B	O[B]O + [CH2]C=S	86.9
C-C	[CH2]B(O)O + [CH]=S	83.7
O-H	[O]B(O)CC=S + [H]	115.3
C-H	OB(O)[CH]C=S + [H]	79.4
C-H	OB(O)C[C]=S + [H]	91.1

### OC(=S)CCl

bond	radicals formed	bond dissociation enthalpy (kcal/mol)
C-O	[OH] + S=[C]CCl	103.7
C-C	O[C]=S + [CH2]Cl	85.9
C-Cl	[CH2]C(O)=S + [Cl]	68.5
O-H	[O]C(=S)CCl + [H]	82.8
C-H	OC(=S)[CH]Cl + [H]	83.7

### OCC(=S)Cl

bond	radicals formed	bond dissociation enthalpy (kcal/mol)
C-O	[OH] + [CH2]C(=S)Cl	79.8
C-C	[CH2]O + S=[C]Cl	84.4
C-Cl	OC[C]=S + [Cl]	80.7
O-H	[O]CC(=S)Cl + [H]	109.4
C-H	O[CH]C(=S)Cl + [H]	71.7

### S=C(Cl)CC1CCC1

bond	radicals formed	bond dissociation enthalpy (kcal/mol)
C-Cl	S=[C]CC1CCC1 + [Cl]	79.4
C-C	S=[C]Cl + [CH2]C1CCC1	85.7
C-C	[CH2]C(=S)Cl + [CH]1CCC1	75.2
C-H	S=C(Cl)[CH]C1CCC1 + [H]	82.4
C-H	S=C(Cl)C[C]1CCC1 + [H]	97.1
C-H	S=C(Cl)CC1[CH]CC1 + [H]	99.8
C-H	S=C(Cl)CC1C[CH]C1 + [H]	99.6

### S=CCCCl

bond	radicals formed	bond dissociation enthalpy (kcal/mol)
C-C	[CH]=S + [CH2]CCl	83.5
C-C	[CH2]C=S + [CH2]Cl	67.9
C-Cl	[CH2]CC=S + [Cl]	83.9
C-H	S=[C]CCCl + [H]	90.4
C-H	S=C[CH]CCl + [H]	79.7
C-H	S=CC[CH]Cl + [H]	97.0

### S=CCS

bond	radicals formed	bond dissociation enthalpy (kcal/mol)
C-C	[CH]=S + [CH2]S	78.9
C-S	[CH2]C=S + [SH]	55.1
C-H	S=[C]CS + [H]	93.5
C-H	S=C[CH]S + [H]	75.2
S-H	[S]CC=S + [H]	87.8